Bond lengths and angles, computed (isolated molecules, atoms numbered as in the SMILES, hydrogens last)

OB(O)/C=C/c1ccc(Cl)cc1:

{"bond": "O1-B2", "length_angstrom": 1.362}
{"bond": "B2-O3", "length_angstrom": 1.369}
{"bond": "B2-C4", "length_angstrom": 1.554}
{"bond": "C4=C5", "length_angstrom": 1.344}
{"bond": "C5-C6", "length_angstrom": 1.466}
{"bond": "C6:C7", "length_angstrom": 1.397}
{"bond": "C7:C8", "length_angstrom": 1.389}
{"bond": "C8:C9", "length_angstrom": 1.387}
{"bond": "C9-Cl10", "length_angstrom": 1.730}
{"bond": "C9:C11", "length_angstrom": 1.391}
{"bond": "C11:C12", "length_angstrom": 1.385}
{"bond": "C12:C6", "length_angstrom": 1.400}

{"angle": "O1-B2-O3", "value_degrees": 117.7}
{"angle": "O1-B2-C4", "value_degrees": 119.2}
{"angle": "O3-B2-C4", "value_degrees": 123.1}
{"angle": "B2-C4-C5", "value_degrees": 121.4}
{"angle": "C4-C5-C6", "value_degrees": 127.4}
{"angle": "C5-C6-C7", "value_degrees": 118.8}
{"angle": "C5-C6-C12", "value_degrees": 123.1}
{"angle": "C7-C6-C12", "value_degrees": 118.2}
{"angle": "C6-C7-C8", "value_degrees": 121.5}
{"angle": "C7-C8-C9", "value_degrees": 119.0}
{"angle": "C8-C9-Cl10", "value_degrees": 119.6}
{"angle": "C8-C9-C11", "value_degrees": 121.0}
{"angle": "Cl10-C9-C11", "value_degrees": 119.4}
{"angle": "C9-C11-C12", "value_degrees": 119.3}

CCCC(=O)COOC:

{"bond": "C1-C2", "length_angstrom": 1.521}
{"bond": "C2-C3", "length_angstrom": 1.518}
{"bond": "C3-C4", "length_angstrom": 1.505}
{"bond": "C4=O5", "length_angstrom": 1.211}
{"bond": "C4-C6", "length_angstrom": 1.522}
{"bond": "C6-O7", "length_angstrom": 1.410}
{"bond": "O7-O8", "length_angstrom": 1.454}
{"bond": "O8-C9", "length_angstrom": 1.415}

{"angle": "C1-C2-C3", "value_degrees": 111.7}
{"angle": "C2-C3-C4", "value_degrees": 113.3}
{"angle": "C3-C4-O5", "value_degrees": 123.6}
{"angle": "C3-C4-C6", "value_degrees": 117.7}
{"angle": "O5-C4-C6", "value_degrees": 118.7}
{"angle": "C4-C6-O7", "value_degrees": 114.4}
{"angle": "C6-O7-O8", "value_degrees": 105.3}
{"angle": "O7-O8-C9", "value_degrees": 105.5}

C=CCC(=S)C[SiH3]:

{"bond": "C1=C2", "length_angstrom": 1.332}
{"bond": "C2-C3", "length_angstrom": 1.503}
{"bond": "C3-C4", "length_angstrom": 1.512}
{"bond": "C4=S5", "length_angstrom": 1.627}
{"bond": "C4-C6", "length_angstrom": 1.489}
{"bond": "C6-Si7", "length_angstrom": 1.888}

{"angle": "C1-C2-C3", "value_degrees": 124.2}
{"angle": "C2-C3-C4", "value_degrees": 110.0}
{"angle": "C3-C4-S5", "value_degrees": 121.8}
{"angle": "C3-C4-C6", "value_degrees": 115.3}
{"angle": "S5-C4-C6", "value_degrees": 122.8}
{"angle": "C4-C6-Si7", "value_degrees": 110.0}

C=CCC(O)(O)Cc1ccc(C)cc1:

{"bond": "C1=C2", "length_angstrom": 1.334}
{"bond": "C2-C3", "length_angstrom": 1.496}
{"bond": "C3-C4", "length_angstrom": 1.529}
{"bond": "C4-O5", "length_angstrom": 1.406}
{"bond": "C4-O6", "length_angstrom": 1.408}
{"bond": "C4-C7", "length_angstrom": 1.530}
{"bond": "C7-C8", "length_angstrom": 1.503}
{"bond": "C8:C9", "length_angstrom": 1.394}
{"bond": "C9:C10", "length_angstrom": 1.392}
{"bond": "C10:C11", "length_angstrom": 1.393}
{"bond": "C11-C12", "length_angstrom": 1.502}
{"bond": "C11:C13", "length_angstrom": 1.396}
{"bond": "C13:C14", "length_angstrom": 1.388}
{"bond": "C14:C8", "length_angstrom": 1.396}

{"angle": "C1-C2-C3", "value_degrees": 123.8}
{"angle": "C2-C3-C4", "value_degrees": 111.4}
{"angle": "C3-C4-O5", "value_degrees": 110.9}
{"angle": "C3-C4-O6", "value_degrees": 106.1}
{"angle": "C3-C4-C7", "value_degrees": 111.5}
{"angle": "O5-C4-O6", "value_degrees": 110.7}
{"angle": "O5-C4-C7", "value_degrees": 106.4}
{"angle": "O6-C4-C7", "value_degrees": 111.4}
{"angle": "C4-C7-C8", "value_degrees": 112.6}
{"angle": "C7-C8-C9", "value_degrees": 120.6}
{"angle": "C7-C8-C14", "value_degrees": 121.2}
{"angle": "C9-C8-C14", "value_degrees": 118.2}
{"angle": "C8-C9-C10", "value_degrees": 121.0}
{"angle": "C9-C10-C11", "value_degrees": 120.9}

C=C[C@H](S/C=C\CN)C(F)(F)F:

{"bond": "C1=C2", "length_angstrom": 1.331}
{"bond": "C2-C3", "length_angstrom": 1.494}
{"bond": "C3-S4", "length_angstrom": 1.829}
{"bond": "S4-C5", "length_angstrom": 1.753}
{"bond": "C5=C6", "length_angstrom": 1.337}
{"bond": "C6-C7", "length_angstrom": 1.493}
{"bond": "C7-N8", "length_angstrom": 1.463}
{"bond": "C3-C9", "length_angstrom": 1.518}
{"bond": "C9-F10", "length_angstrom": 1.337}
{"bond": "C9-F11", "length_angstrom": 1.334}
{"bond": "C9-F12", "length_angstrom": 1.336}

{"angle": "C1-C2-C3", "value_degrees": 122.8}
{"angle": "C2-C3-S4", "value_degrees": 111.4}
{"angle": "C2-C3-C9", "value_degrees": 111.3}
{"angle": "S4-C3-C9", "value_degrees": 108.0}
{"angle": "C3-S4-C5", "value_degrees": 98.2}
{"angle": "S4-C5-C6", "value_degrees": 123.5}
{"angle": "C5-C6-C7", "value_degrees": 125.9}
{"angle": "C6-C7-N8", "value_degrees": 109.5}
{"angle": "C3-C9-F10", "value_degrees": 111.9}
{"angle": "C3-C9-F11", "value_degrees": 111.9}
{"angle": "C3-C9-F12", "value_degrees": 110.4}
{"angle": "F10-C9-F11", "value_degrees": 107.6}
{"angle": "F10-C9-F12", "value_degrees": 107.5}
{"angle": "F11-C9-F12", "value_degrees": 107.3}

CP(C)/C=C(\O)CCCO:

{"bond": "C1-P2", "length_angstrom": 1.834}
{"bond": "P2-C3", "length_angstrom": 1.834}
{"bond": "P2-C4", "length_angstrom": 1.800}
{"bond": "C4=C5", "length_angstrom": 1.344}
{"bond": "C5-O6", "length_angstrom": 1.365}
{"bond": "C5-C7", "length_angstrom": 1.495}
{"bond": "C7-C8", "length_angstrom": 1.534}
{"bond": "C8-C9", "length_angstrom": 1.521}
{"bond": "C9-O10", "length_angstrom": 1.416}

{"angle": "C1-P2-C3", "value_degrees": 99.7}
{"angle": "C1-P2-C4", "value_degrees": 101.1}
{"angle": "C3-P2-C4", "value_degrees": 100.9}
{"angle": "P2-C4-C5", "value_degrees": 121.1}
{"angle": "C4-C5-O6", "value_degrees": 123.1}
{"angle": "C4-C5-C7", "value_degrees": 125.4}
{"angle": "O6-C5-C7", "value_degrees": 111.5}
{"angle": "C5-C7-C8", "value_degrees": 113.4}
{"angle": "C7-C8-C9", "value_degrees": 114.2}
{"angle": "C8-C9-O10", "value_degrees": 112.8}